## Binding of pairs of molecules, computed (gas phase, best geometry found, against the relaxed molecules far apart, ±0.1 kcal/mol)

pair: interaction energy (kcal/mol); closest contact
[SiH3]CCBr with formamide (NC=O): -6.9; H···O 2.49 Å

17
[SiH3]CCBr and NC=O, interaction energy -6.9 kcal/mol
Si 1.5069 2.1376 0.0677
C 0.4123 1.0462 -1.0041
C -1.0082 1.0467 -0.5055
Br -2.1714 -0.0953 -1.6118
H 2.9124 1.9993 -0.3602
H 1.3771 1.7652 1.4875
H 1.1009 3.5509 -0.0891
H 0.8122 0.0330 -0.9667
H 0.4606 1.3947 -2.0371
H -1.0847 0.6263 0.4912
H -1.4808 2.0230 -0.5495
N -0.9747 -2.8212 0.4293
C 0.0016 -2.3681 1.2401
O 0.4017 -1.2204 1.2667
H -1.4247 -2.1886 -0.2150
H -1.2583 -3.7811 0.4632
H 0.4171 -3.1482 1.8932